## Proton affinities (calculated, isolated molecules, 298.15 K, ±0.03 eV)

### FC(F)(F)Oc1cccnn1

{"ion_formed": "FC(F)(F)Oc1ccc[nH+]n1", "atom": "N", "proton_affinity_ev": 9.224}
{"ion_formed": "FC(F)(F)Oc1cccn[nH+]1", "atom": "N", "proton_affinity_ev": 9.135}
{"ion_formed": "FC(F)(F)[OH+]c1cccnn1", "atom": "O", "proton_affinity_ev": 6.922}

### FC(F)(F)Oc1csc2c(OC(F)(F)F)cncc12

{"ion_formed": "FC(F)(F)Oc1csc2c(OC(F)(F)F)c[nH+]cc12", "atom": "N", "proton_affinity_ev": 9.491}
{"ion_formed": "FC(F)(F)Oc1csc2c([OH+]C(F)(F)F)cncc12", "atom": "O", "proton_affinity_ev": 6.827}
{"ion_formed": "FC(F)(F)Oc1cncc2c([OH+]C(F)(F)F)csc12", "atom": "O", "proton_affinity_ev": 6.762}

### FC(F)(F)Oc1ncccc1C(F)(F)Cl

{"ion_formed": "FC(F)(F)Oc1[nH+]cccc1C(F)(F)Cl", "atom": "N", "proton_affinity_ev": 8.848}
{"ion_formed": "FC(F)(F)[OH+]c1ncccc1C(F)(F)Cl", "atom": "O", "proton_affinity_ev": 7.108}

### FC(F)(F)Oc1ncnc2c1ncc1ccccc12

{"ion_formed": "FC(F)(F)Oc1ncnc2c1[nH+]cc1ccccc12", "atom": "N", "proton_affinity_ev": 9.553}
{"ion_formed": "FC(F)(F)Oc1nc[nH+]c2c1ncc1ccccc12", "atom": "N", "proton_affinity_ev": 9.371}
{"ion_formed": "FC(F)(F)Oc1[nH+]cnc2c1ncc1ccccc12", "atom": "N", "proton_affinity_ev": 9.190}

### FC(F)(F)Oc1nnccc1Cc1cccc2ccsc12

{"ion_formed": "FC(F)(F)Oc1n[nH+]ccc1Cc1cccc2ccsc12", "atom": "N", "proton_affinity_ev": 9.607}
{"ion_formed": "FC(F)(F)Oc1[nH+]nccc1Cc1cccc2ccsc12", "atom": "N", "proton_affinity_ev": 9.384}
{"ion_formed": "FC(F)(F)[OH+]c1nnccc1Cc1cccc2ccsc12", "atom": "O", "proton_affinity_ev": 7.570}

### FC(F)(F)Oc1nnncc1OCC1CCOCN1

{"ion_formed": "FC(F)(F)Oc1n[nH+]ncc1OCC1CCOCN1", "atom": "N", "proton_affinity_ev": 9.443}
{"ion_formed": "FC(F)(F)Oc1nnncc1OCC1CCOC[NH2+]1", "atom": "N", "proton_affinity_ev": 9.385}
{"ion_formed": "FC(F)(F)Oc1nn[nH+]cc1OCC1CCOCN1", "atom": "N", "proton_affinity_ev": 9.312}
{"ion_formed": "FC(F)(F)Oc1[nH+]nncc1OCC1CCOCN1", "atom": "N", "proton_affinity_ev": 9.008}